Effects of one substituent, calculated (isolated molecules, 298.15 K, machine-learned potential, ±2 kJ/mol)

Bond dissociation enthalpy

| substituent | molecule | product | bond dissociation enthalpy (kJ/mol) |
| --- | --- | --- | --- |
| benzyl | c1ccc(Cc2cccc(CCC3CC3)c2)cc1 | [CH](CC1CC1)c1cccc(Cc2ccccc2)c1 + [H] | 375 |
| amino | Nc1cccc(CCC2CC2)c1 | Nc1cccc([CH]CC2CC2)c1 + [H] | 372 |
| acetoxy | CC(=O)Oc1cccc(CCC2CC2)c1 | CC(=O)Oc1cccc([CH]CC2CC2)c1 + [H] | 372 |
| H | c1ccc(CCC2CC2)cc1 | [CH](CC1CC1)c1ccccc1 + [H] | 371 |
| chloro | Clc1cccc(CCC2CC2)c1 | Clc1cccc([CH]CC2CC2)c1 + [H] | 371 |

| substituent | molecule | product | bond dissociation enthalpy (kJ/mol) |
| --- | --- | --- | --- |
| H | CC(=O)CC(O)S | [CH2]C(=O)CC(O)S + [H] | 404 |
| methoxymethyl | COCCC(=O)CC(O)S | COC[CH]C(=O)CC(O)S + [H] | 398 |
| bromo | O=C(CBr)CC(O)S | O=C([CH]Br)CC(O)S + [H] | 381 |
| hydroxy | O=C(CO)CC(O)S | O=C([CH]O)CC(O)S + [H] | 332 |
| 4-pyridyl | O=C(Cc1ccncc1)CC(O)S | O=C([CH]c1ccncc1)CC(O)S + [H] | 358 |

Proton affinity

| substituent | molecule | product | proton affinity (kJ/mol) |
| --- | --- | --- | --- |
| isopropyl | CC(=O)Oc1cc(C(C)C)[nH]n1 | CC(=O)Oc1cc(C(C)C)[nH][nH+]1 | 942 |
| mercapto | CC(=O)Oc1cc(S)[nH]n1 | CC(=O)Oc1cc(S)[nH][nH+]1 | 912 |
| ethynyl | C#Cc1cc(OC(C)=O)n[nH]1 | C#Cc1cc(OC(C)=O)[nH+][nH]1 | 910 |
| cyclopropyl | CC(=O)Oc1cc(C2CC2)[nH]n1 | CC(=O)Oc1cc(C2CC2)[nH][nH+]1 | 944 |
| chloro | CC(=O)Oc1cc(Cl)[nH]n1 | CC(=O)Oc1cc(Cl)[nH][nH+]1 | 899 |